Bonds broken and formed (calculated, gas phase, 298.15 K, bond dissociation enthalpies in kJ/mol, ±1.9 kJ/mol)

O=NC(S)C[SiH3] + CCl (chloromethane) -> CN=O + [SiH3]CC(S)Cl
Broken: N-C in O=NC(S)C[SiH3] 138.0, C-Cl in CCl (chloromethane) 349.7
Formed: N-C in CN=O 165.8, C-Cl in [SiH3]CC(S)Cl 317.1
ΔH = 487.7 - 482.9 = 4.8 kJ/mol